**Cube of single atoms of H and N, H9N9, calculated**

Start (Å):
H 1.14 -0.09 -0.06
N 2.23 -0.01 -0.00
H 2.32 0.94 -0.01
N 2.34 1.99 0.04
H 1.48 2.32 -0.08
N 0.30 2.21 -0.01
H 0.11 1.55 0.00
N 0.03 -0.04 1.62
H 1.53 -0.03 2.32
N 2.36 0.38 2.33
H 2.34 1.43 2.35
N 1.96 2.38 2.24
H 0.87 2.32 2.34
N -0.01 2.20 2.23
H 0.06 1.08 2.31
N 2.30 0.17 1.18
H 2.24 2.23 1.27
N -0.02 2.38 1.22

Relaxed: 2 HN3, H3N (ammonia) and 2 H2N
Energy released: 3512 kJ/mol, ±2%

Relaxed positions (Å):
H (0.83, -0.61, 1.38); N (1.45, -0.01, 0.83); H (3.88, 2.32, -1.04); N (2.95, 2.53, -0.70); H (3.07, 2.77, 0.30); N (-0.06, 2.61, -0.77); H (0.97, 2.49, -0.85); N (-0.77, -0.99, 2.54); H (-1.31, -1.63, 3.13); N (3.75, -0.55, 0.96); H (3.01, 2.54, 3.08); N (2.34, 2.74, 2.35); H (1.71, 3.44, 2.72); N (-0.93, 2.06, 1.35); H (-1.31, -0.13, 2.50); N (2.63, -0.35, 0.94); H (1.80, 1.89, 2.21); N (-0.44, 2.30, 0.36)

**Heart of single atoms of H, Na and O, Na6H6O7**

Start (Å):
O (-0.10, 2.01, -0.15); Na (2.49, 4.61, 0.04); O (4.35, 4.40, 0.00); H (5.85, 3.25, -0.02); Na (6.30, 1.51, 0.02); O (5.69, -0.41, -0.04); H (4.49, -1.96, -0.08); Na (3.04, -3.14, -0.05); O (1.70, -4.30, 0.06); H (0.45, -5.82, -0.04); Na (-1.67, -4.44, 0.10); O (-3.05, -3.16, -0.07); H (-4.49, -1.90, -0.04); Na (-5.63, -0.30, -0.01); O (-6.28, 1.45, -0.01); H (-5.78, 3.28, -0.06); Na (-4.36, 4.45, 0.12); O (-2.42, 4.50, -0.05); H (-0.94, 3.69, -0.00)

Relaxed: Na6H6O7
Energy released: 36.1 eV, ±2%

Relaxed positions (Å):
O (-1.03, 4.06, 1.07); Na (0.99, 3.91, 0.26); O (2.88, 3.51, -0.64); H (3.32, 4.25, -1.05); Na (3.82, 1.61, -0.78); O (4.15, -0.50, -0.73); H (5.06, -0.78, -0.85); Na (2.76, -2.09, -0.44); O (1.13, -3.45, -0.15); H (1.41, -4.33, 0.10); Na (-0.99, -3.22, -0.30); O (-3.03, -2.62, -0.47); H (-3.62, -3.32, -0.75); Na (-3.94, -0.71, -0.20); O (-4.25, 1.38, 0.10); H (-5.13, 1.70, -0.05); Na (-2.77, 2.80, 0.65); O (-0.58, 2.68, 1.50); H (-0.52, 2.81, 2.45)

**Wheel of single atoms of C and N, C13N14**

Start (Å):
N 4.25 0.10 0.04
C 3.85 1.37 0.04
N 3.11 2.55 0.05
C 2.19 3.78 0.01
N 0.77 3.95 0.01
C -0.67 3.98 0.04
N -2.10 3.62 0.03
C -3.17 2.57 -0.01
N -3.89 1.40 0.03
C -4.11 0.05 0.11
N -3.82 -1.46 -0.05
C -3.00 -2.54 -0.11
N -1.96 -3.70 0.01
C -0.80 -4.02 -0.09
N 0.73 -4.06 0.06
C 2.09 -3.61 -0.03
N 3.18 -2.64 0.03
C 3.83 -1.37 -0.05
N -2.80 -0.06 -0.05
C -1.35 -0.05 0.05
N 0.03 -0.01 0.02
C 1.32 -0.01 -0.03
N 2.82 -0.08 0.06
C 0.11 -2.75 -0.04
N -0.11 -1.38 0.08
C -0.03 1.55 -0.02
N -0.02 2.77 -0.02

Relaxed: C11N11 and C2N3
Energy released: 52.9 eV, ±2%

Relaxed positions (Å):
N (1.63, 4.78, 0.71); C (2.49, 5.58, 0.68); N (3.45, 6.46, 0.79); C (4.10, 6.87, -0.26); N (4.77, 7.28, -1.14); C (-0.92, 7.38, -0.83); N (-0.97, 6.24, -0.21); C (-1.33, 5.16, 0.19); N (-1.65, 4.05, 0.56); C (-1.44, 3.08, 1.45); N (-4.55, -9.94, -1.08); C (-3.42, -9.71, -0.99); N (-2.08, -9.56, -0.91); C (-1.65, -8.39, -0.67); N (0.54, -6.92, -0.30); C (0.68, -5.69, -0.10); N (0.87, -4.54, 0.09); C (1.52, -3.39, 0.39); N (-1.03, 1.94, 1.05); C (-0.89, 0.73, 0.89); N (0.23, -0.02, 0.89); C (0.44, -1.20, 0.68); N (0.68, -2.37, 0.48); C (-0.71, -7.41, -0.45); N (-1.97, -7.03, -0.43); C (1.32, 8.60, -0.65); N (0.32, 7.97, -0.66)

Heated to 2200 K, 1.5 ps at each temperature: C10N12 and C3N2